**Acidities (computed, isolated molecules, 298.15 K, ±2 kJ/mol)**

CC(=O)c1cccc(C(C)(C)C)c1F:

ion formed,atom,deprotonation enthalpy (kJ/mol)
[CH2-]C(=O)c1cccc(C(C)(C)C)c1F,C,1513

C#CC=CCC(F)(F)F:

ion formed,atom,deprotonation enthalpy (kJ/mol)
[C-]#CC=CCC(F)(F)F,C,1532

CC(=O)c1ccnc(Cl)n1:

ion formed,atom,deprotonation enthalpy (kJ/mol)
[CH2-]C(=O)c1ccnc(Cl)n1,C,1464

Sc1ccnc(S)c1:

ion formed,atom,deprotonation enthalpy (kJ/mol)
[S-]c1ccnc(S)c1,S,1375
[S-]c1cc(S)ccn1,S,1407

CC(C)c1ncccc1C(N)=O:

ion formed,atom,deprotonation enthalpy (kJ/mol)
CC(C)c1ncccc1C([NH-])=O,N,1464